## Computed reaction energies (gas phase, 298.15 K, from a machine-learned potential, ±0.03 eV)

reaction: type | reaction enthalpy (eV) | Gibbs energy of reaction (eV)
- CC(=O)Oc1cc(C#N)on1 + water, O -> CC(=O)Oc1cc(C(N)=O)on1: addition of water to the C≡N bond | -1.023 | -0.543
- CC(=O)Oc1cc(C#N)on1 + chlorine, ClCl -> CC(=O)Oc1noc(C#N)c1Cl + hydrogen chloride, Cl: chlorination of the aromatic ring | -0.987 | -0.971
- CC(=O)Oc1cc(C#N)on1 + water, O -> acetic acid, CC(=O)O + N#Cc1cc(O)no1: hydrolysis of the C(=O)-O bond | -0.237 | -0.288
- CC(=O)Oc1cc(C#N)on1 + chlorine, ClCl -> N#Cc1cc(OC(=O)CCl)no1 + hydrogen chloride, Cl: chlorination of a saturated carbon | -0.935 | -0.902
- CC(=O)NC(N)C(=O)OCC(=O)O -> COC(=O)C(N)NC(C)=O + carbon dioxide, O=C=O: loss of carbon dioxide | -0.268 | -0.764
- CC(=O)NC(N)C(=O)OCC(=O)O + methanol, CO -> COC(=O)COC(=O)C(N)NC(C)=O + water, O: esterification with methanol | -0.193 | -0.145
- CC(=O)NC(N)C(=O)OCC(=O)O + water, O -> acetic acid, CC(=O)O + NC(N)C(=O)OCC(=O)O: hydrolysis of the C(=O)-N bond | 0.221 | 0.139
- CC(=O)NC(N)C(=O)OCC(=O)O + methane, C -> acetic acid, CC(=O)O + COC(=O)C(N)NC(C)=O: exchange of groups with methane | 0.126 | -0.023
- Cc1cccc(C=CCS(C)(=O)=O)c1 + nitric acid, O[N+](=O)[O-] -> Cc1ccc([N+](=O)[O-])c(C=CCS(C)(=O)=O)c1 + water, O: nitration of the aromatic ring with nitric acid | -1.226 | -1.142
- Cc1cccc(C=CCS(C)(=O)=O)c1 + methane, C -> C=CCS(C)(=O)=O + Cc1cccc(C)c1: exchange of groups with methane | 0.338 | 0.199
- Cc1cccc(C=CCS(C)(=O)=O)c1 + nitric acid, O[N+](=O)[O-] -> Cc1cc(C=CCS(C)(=O)=O)cc([N+](=O)[O-])c1 + water, O: nitration of the aromatic ring with nitric acid | -1.309 | -1.238
- Cc1cccc(C=CCS(C)(=O)=O)c1 + chlorine, ClCl -> Cc1cccc(C=CCS(=O)(=O)CCl)c1 + hydrogen chloride, Cl: chlorination of a saturated carbon | -1.026 | -0.982
- CC(c1cnnc(N(C)c2occ(N)c2N)c1)c1cccnn1 + nitric acid, O[N+](=O)[O-] -> CC(c1cnnc(N(C)c2occ(N)c2N)c1)c1ccc([N+](=O)[O-])nn1 + water, O: nitration of the aromatic ring with nitric acid | -1.048 | -0.991
- CC(c1cnnc(N(C)c2occ(N)c2N)c1)c1cccnn1 + chlorine, ClCl -> CC(c1cccnn1)c1cnnc(N(C)c2occ(N)c2N)c1Cl + hydrogen chloride, Cl: chlorination of the aromatic ring | -1.021 | -0.966
- CC(c1cnnc(N(C)c2occ(N)c2N)c1)c1cccnn1 + chlorine, ClCl -> CC(c1cnnc(N(CCl)c2occ(N)c2N)c1)c1cccnn1 + hydrogen chloride, Cl: chlorination of a saturated carbon | -1.321 | -1.292
- CC(c1cnnc(N(C)c2occ(N)c2N)c1)c1cccnn1 + methane, C -> CCc1cccnn1 + Cc1cnnc(N(C)c2occ(N)c2N)c1: exchange of groups with methane | 0.225 | 0.018